Computed tautomeric equilibria (isolated molecules, 298.15 K, machine-learned potential, ±0.4 kcal/mol):

tautomer A: tautomer B; ΔH (A to B) (kcal/mol); ΔG (A to B) (kcal/mol); B at equilibrium (%)
COCOC(O)C(=N)N: COCOC(=O)C(N)N; -6.9; -7.8; >99
COCOC(O)=C(N)N: COCOC(=O)C(N)N; -20.0; -20.5; >99
COCOC(O)C(N)=S: COCOC(=O)C(N)S; -4.6; -5.6; >99
COCOC(O)C(=N)S: COCOC(=O)C(N)S; -14.9; -15.6; >99
COCOC(O)=C(N)S: COCOC(=O)C(N)S; -18.4; -18.9; >99